Reaction enthalpies from bond strengths, computed (gas phase, 298.15 K, bond dissociation enthalpies in kJ/mol, ±2 kJ/mol)

CCN1CCC(Br)C1 + hydrogen sulfide, S → SN1CCC(Br)C1 + ethane, CC; broken N-C in CCN1CCC(Br)C1 323, S-H in hydrogen sulfide, S 380; formed N-S in SN1CCC(Br)C1 245, C-H in ethane, CC 423; ΔH 703 - 668 = 35 kJ/mol